**Enthalpies of isomers (computed, isolated molecules, 298.15 K)**

C17H28ClNO (±0.3 kcal/mol):

isomer	ΔH relative to the lowest isomer listed (kcal/mol)
O=C(NC1CCCCC1)[C@H]1CCC[C@@]2(Cl)CCCC[C@H]12	0.0
O=C(NC1CCCCC1)[C@H]1CCC[C@@]2(Cl)CCCC[C@@H]12	2.8
O=C(NC1CCCCC1)[C@H]1CCC[C@]2(Cl)CCCC[C@H]12	5.6

C4H6BrClO2 (±0.4 kcal/mol):

isomer	ΔH relative to the lowest isomer listed (kcal/mol)
O=C(O)C[C@H](Cl)CBr	0.0
O=C(O)C[C@H](Br)CCl	0.1
O=C(O)[C@H](Br)CCCl	2.9
O=C(O)[C@H](Cl)CCBr	3.3
CC(=O)OC[C@H](Cl)Br	11.8
COC(=O)[C@H](Cl)CBr	14.4
COC(=O)C[C@H](Cl)Br	14.5

C14H17Cl (±0.2 kcal/mol):

isomer	ΔH relative to the lowest isomer listed (kcal/mol)
C=C(C)[C@H]1CC[C@H](c2ccc(Cl)cc2)C1	0.0
C=C(C)[C@H]1CC[C@@H](c2ccc(Cl)cc2)C1	0.0

C6H5BrOS (±0.19 kcal/mol):

isomer	ΔH relative to the lowest isomer listed (kcal/mol)
Br[C@H]1O[C@@H]1c1cccs1	0.0
Br[C@H]1O[C@H]1c1cccs1	1.4

C11H14O3 (±0.6 kcal/mol):

isomer	ΔH relative to the lowest isomer listed (kcal/mol)
CC(=O)C(O)(O)Cc1ccc(C)cc1	0.0
C=C(C)C(O)(O)COc1ccccc1	25.3

C4H6FNO2 (±0.18 kcal/mol):

isomer	ΔH relative to the lowest isomer listed (kcal/mol)
O=[N+]([O-])[C@H]1C[C@@H]1CF	0.0
O=[N+]([O-])[C@H]1C[C@H]1CF	1.5

C13H20F2N4O (±0.3 kcal/mol):

isomer	ΔH relative to the lowest isomer listed (kcal/mol)
FC(F)[C@@H]1C[C@@H](CCCNN[C@H]2CCc3onnc32)C1	0.0
FC(F)[C@@H]1C[C@H](CCCNN[C@H]2CCc3onnc32)C1	1.5

C10H9ClO2 (±0.2 kcal/mol):

isomer	ΔH relative to the lowest isomer listed (kcal/mol)
CC(=O)O/C=C\c1ccc(Cl)cc1	0.0
CC(=O)O/C=C/c1ccc(Cl)cc1	0.2